Effects of one substituent (computed, isolated molecules, 298.15 K, from a machine-learned potential, ±0.02 eV)

Addition of methanol to the carbonyl group with CO:

substituent: molecule, product, reaction enthalpy (eV)
methylsulfonyl: CC(C)(C)CC(=O)c1cccc(S(C)(=O)=O)c1, COC(O)(CC(C)(C)C)c1cccc(S(C)(=O)=O)c1, -0.267
cyano: CC(C)(C)CC(=O)c1cccc(C#N)c1, COC(O)(CC(C)(C)C)c1cccc(C#N)c1, -0.266
nitro: CC(C)(C)CC(=O)c1cccc([N+](=O)[O-])c1, COC(O)(CC(C)(C)C)c1cccc([N+](=O)[O-])c1, -0.257
fluoro: CC(C)(C)CC(=O)c1cccc(F)c1, COC(O)(CC(C)(C)C)c1cccc(F)c1, -0.243
methylthio: CSc1cccc(C(=O)CC(C)(C)C)c1, COC(O)(CC(C)(C)C)c1cccc(SC)c1, -0.232
ethyl: CCc1cccc(C(=O)CC(C)(C)C)c1, CCc1cccc(C(O)(CC(C)(C)C)OC)c1, -0.230
hydroxymethyl: CC(C)(C)CC(=O)c1cccc(CO)c1, COC(O)(CC(C)(C)C)c1cccc(CO)c1, -0.229
H: CC(C)(C)CC(=O)c1ccccc1, COC(O)(CC(C)(C)C)c1ccccc1, -0.228
carbamoyl: CC(C)(C)CC(=O)c1cccc(C(N)=O)c1, COC(O)(CC(C)(C)C)c1cccc(C(N)=O)c1, -0.206
hydroxy: CC(C)(C)CC(=O)c1cccc(O)c1, COC(O)(CC(C)(C)C)c1cccc(O)c1, -0.206
methoxycarbonyl: COC(=O)c1cccc(C(=O)CC(C)(C)C)c1, COC(=O)c1cccc(C(O)(CC(C)(C)C)OC)c1, -0.182
acetamido: CC(=O)Nc1cccc(C(=O)CC(C)(C)C)c1, COC(O)(CC(C)(C)C)c1cccc(NC(C)=O)c1, -0.139

Bond dissociation enthalpy:

substituent: molecule, product, bond dissociation enthalpy (eV)
tert-butyl: COCOc1cccc(C(C)(C)C)c1, [CH2]OC + CC(C)(C)c1cccc([O])c1, 2.984
cyclopropyl: COCOc1cccc(C2CC2)c1, [CH2]OC + [O]c1cccc(C2CC2)c1, 2.992
isopropyl: COCOc1cccc(C(C)C)c1, [CH2]OC + CC(C)c1cccc([O])c1, 2.995
H: COCOc1ccccc1, [CH2]OC + [O]c1ccccc1, 3.005
mercapto: COCOc1cccc(S)c1, [CH2]OC + [O]c1cccc(S)c1, 3.018
phenyl: COCOc1cccc(-c2ccccc2)c1, [CH2]OC + [O]c1cccc(-c2ccccc2)c1, 3.021
vinyl: C=Cc1cccc(OCOC)c1, C=Cc1cccc([O])c1 + [CH2]OC, 3.032
acetyl: COCOc1cccc(C(C)=O)c1, [CH2]OC + CC(=O)c1cccc([O])c1, 3.038
ethynyl: C#Cc1cccc(OCOC)c1, C#Cc1cccc([O])c1 + [CH2]OC, 3.049
chloro: COCOc1cccc(Cl)c1, [CH2]OC + [O]c1cccc(Cl)c1, 3.052
bromo: COCOc1cccc(Br)c1, [CH2]OC + [O]c1cccc(Br)c1, 3.052
cyano: COCOc1cccc(C#N)c1, [CH2]OC + N#Cc1cccc([O])c1, 3.129

bromo: O=CCC(O)CBr, O=CC[C](O)CBr + [H], 3.870
acetoxy: CC(=O)OCC(O)CC=O, CC(=O)OC[C](O)CC=O + [H], 3.961
chloro: O=CCC(O)CCl, O=CC[C](O)CCl + [H], 3.975
mercapto: O=CCC(O)CS, O=CC[C](O)CS + [H], 3.980
methylsulfonyl: CS(=O)(=O)CC(O)CC=O, CS(=O)(=O)C[C](O)CC=O + [H], 3.982
fluoro: O=CCC(O)CF, O=CC[C](O)CF + [H], 4.044
methylthio: CSCC(O)CC=O, CSC[C](O)CC=O + [H], 4.044
isopropyl: CC(C)CC(O)CC=O, CC(C)C[C](O)CC=O + [H], 4.057
ethyl: CCCC(O)CC=O, CCC[C](O)CC=O + [H], 4.059
carboxy: O=CCC(O)CC(=O)O, O=CC[C](O)CC(=O)O + [H], 4.079
benzyl: O=CCC(O)CCc1ccccc1, O=CC[C](O)CCc1ccccc1 + [H], 4.087
azidocarbonyl: [N-]=[N+]=NC(=O)CC(O)CC=O, [N-]=[N+]=NC(=O)C[C](O)CC=O + [H], 4.102